# Calculated conformers (gas phase, atoms numbered as in the SMILES, hydrogens last, ±0.1 kcal/mol)

## O=C(O)[C@@H]1CCC[C@@H](OC(F)(F)F)C1

{"conformer": "1", "shape": "O1-C2-O3-H15 0°; O1-C2-C4-C5 107°; C7-C8-O9-C10 -102°; C8-O9-C10-F11 58°; C2 on C4 equatorial; O9 on C8 axial", "energy_above_the_lowest_kcal_per_mol": 0.00}
{"conformer": "2", "shape": "O1-C2-O3-H15 0°; O1-C2-C4-C5 117°; C7-C8-O9-C10 -106°; C8-O9-C10-F11 -63°; C2 on C4 axial; O9 on C8 equatorial", "energy_above_the_lowest_kcal_per_mol": 0.40}
{"conformer": "3", "shape": "O1-C2-O3-H15 0°; O1-C2-C4-C5 117°; C7-C8-O9-C10 -132°; C8-O9-C10-F11 -57°; C2 on C4 axial; O9 on C8 equatorial", "energy_above_the_lowest_kcal_per_mol": 0.41}
{"conformer": "4", "shape": "O1-C2-O3-H15 0°; O1-C2-C4-C5 109°; C7-C8-O9-C10 -172°; C8-O9-C10-F11 41°; C2 on C4 equatorial; O9 on C8 axial", "energy_above_the_lowest_kcal_per_mol": 0.62}
{"conformer": "5", "shape": "O1-C2-O3-H15 0°; O1-C2-C4-C5 -107°; C7-C8-O9-C10 -108°; C8-O9-C10-F11 58°; C2 on C4 equatorial; O9 on C8 axial", "energy_above_the_lowest_kcal_per_mol": 1.09}

## O=C1CCCC[C@@H]1c1ccccc1

{"conformer": "1", "shape": "C6-C7-C8-C9 -68°", "energy_above_the_lowest_kcal_per_mol": 0.00}
{"conformer": "2", "shape": "C6-C7-C8-C9 -173°", "energy_above_the_lowest_kcal_per_mol": 0.28}
{"conformer": "3", "shape": "C6-C7-C8-C9 107°", "energy_above_the_lowest_kcal_per_mol": 3.83}

## CC(=O)NC[C@@H](c1c[nH]c(Br)n1)[C@@H]1CCC[C@H](OC(F)(F)F)C1

{"conformer": "1", "shape": "C1-C2-N4-C5 -174°; C2-N4-C5-C6 71°; N4-C5-C6-C7 49°; C5-C6-C7-C8 -123°; C5-C6-C13-C14 178°; C6 on C13 equatorial; O18 on C17 equatorial", "energy_above_the_lowest_kcal_per_mol": 0.00}
{"conformer": "2", "shape": "C1-C2-N4-C5 177°; C2-N4-C5-C6 -115°; N4-C5-C6-C7 -69°; C5-C6-C7-C8 -122°; C5-C6-C13-C14 -178°; C6 on C13 equatorial; O18 on C17 equatorial; hydrogen bond N4-H···N12 2.21 Å", "energy_above_the_lowest_kcal_per_mol": 1.33}
{"conformer": "3", "shape": "C1-C2-N4-C5 175°; C2-N4-C5-C6 -101°; N4-C5-C6-C7 -68°; C5-C6-C7-C8 -124°; C5-C6-C13-C14 -170°; hydrogen bond N4-H···N12 2.24 Å", "energy_above_the_lowest_kcal_per_mol": 3.61}
{"conformer": "4", "shape": "C1-C2-N4-C5 173°; C2-N4-C5-C6 -113°; N4-C5-C6-C7 -67°; C5-C6-C7-C8 -122°; C5-C6-C13-C14 -180°; hydrogen bond N4-H···N12 2.18 Å", "energy_above_the_lowest_kcal_per_mol": 3.90}
{"conformer": "5", "shape": "C1-C2-N4-C5 -14°; C2-N4-C5-C6 168°; N4-C5-C6-C7 64°; C5-C6-C7-C8 -126°; C5-C6-C13-C14 -59°; C6 on C13 equatorial; O18 on C17 equatorial", "energy_above_the_lowest_kcal_per_mol": 5.14}